Computed vibrations (gas phase, harmonic):

**OB(O)[C@@H]1NCCC[C@@H]1NC[C@H]1COCC[C@@H]2CCC[C@@]21S, C15H29BN2O3S**

Harmonic vibrations (cm^-1): 31, 40, 56, 61, 85, 106, 111, 126, 132, 176, 184, 191, 207, 228, 244, 256, 293, 300, 315, 331, 345, 351, 383, 399, 402, 413, 424, 470, 475, 482, 531, 551, 560, 566, 620, 631, 633, 663, 680, 695, 764, 801, 810, 824, 839, 849, 861, 877, 884, 897, 898, 919, 932, 944, 956, 969, 979, 996, 1010, 1022, 1031, 1037, 1040, 1052, 1065, 1073, 1083, 1094, 1114, 1130, 1138, 1150, 1156, 1171, 1182, 1182, 1201, 1204, 1220, 1232, 1240, 1264, 1269, 1277, 1290, 1303, 1310, 1321, 1327, 1335, 1340, 1345, 1349, 1354, 1361, 1365, 1371, 1389, 1394, 1395, 1396, 1403, 1408, 1415, 1432, 1454, 1481, 1484, 1487, 1489, 1493, 1493, 1497, 1500, 1506, 1510, 1511, 1518, 2709, 2947, 2949, 2959, 2987, 2992, 2996, 3014, 3024, 3026, 3033, 3033, 3051, 3062, 3068, 3071, 3076, 3079, 3082, 3086, 3091, 3096, 3099, 3114, 3126, 3507, 3541, 3803, 3838
Zero-point energy: 1184 kJ/mol
Entropy at 298.15 K (vibrations below 60 cm^-1 counted as 60): 627.9 J/(mol K)
Rotational constants (GHz): 0.467, 0.162, 0.161

**COc1c(NC(=O)Nc2ccco2)ccc(F)c1F, C12H10F2N2O3**

Harmonic vibrations (cm^-1): 20, 23, 41, 56, 72, 90, 121, 139, 164, 171, 214, 247, 279, 290, 323, 359, 375, 404, 441, 465, 471, 502, 567, 575, 610, 614, 626, 649, 676, 717, 743, 761, 771, 801, 822, 836, 851, 881, 898, 939, 965, 967, 991, 1033, 1070, 1100, 1103, 1183, 1184, 1191, 1220, 1235, 1261, 1279, 1299, 1302, 1321, 1376, 1405, 1441, 1465, 1500, 1508, 1516, 1551, 1558, 1593, 1661, 1666, 1671, 1778, 3037, 3120, 3161, 3218, 3259, 3262, 3274, 3297, 3592, 3639
Zero-point energy: 555 kJ/mol
Entropy at 298.15 K (vibrations below 60 cm^-1 counted as 60): 557.2 J/(mol K)
Rotational constants (GHz): 0.735, 0.222, 0.177

**CC(C)CO/C=C/CC(=O)O, C8H14O3**

Harmonic vibrations (cm^-1): 28, 38, 47, 89, 114, 138, 216, 223, 247, 265, 305, 347, 367, 418, 453, 478, 522, 634, 662, 679, 803, 857, 893, 929, 937, 943, 963, 971, 994, 1025, 1125, 1155, 1170, 1195, 1210, 1217, 1255, 1286, 1299, 1330, 1336, 1372, 1381, 1408, 1419, 1422, 1434, 1462, 1496, 1498, 1511, 1518, 1522, 1716, 1821, 2996, 3030, 3031, 3033, 3036, 3051, 3097, 3101, 3106, 3117, 3132, 3184, 3215, 3773
Zero-point energy: 562 kJ/mol
Entropy at 298.15 K (vibrations below 60 cm^-1 counted as 60): 470.2 J/(mol K)
Rotational constants (GHz): 2.706, 0.357, 0.342

**CC(C)CO/C=C\CC(=O)O, C8H14O3**

Harmonic vibrations (cm^-1): 14, 26, 42, 58, 102, 160, 208, 216, 238, 260, 314, 366, 414, 426, 468, 496, 544, 625, 656, 705, 750, 835, 892, 913, 935, 941, 956, 968, 981, 997, 1102, 1147, 1157, 1164, 1202, 1211, 1231, 1270, 1300, 1323, 1343, 1379, 1395, 1407, 1410, 1425, 1448, 1463, 1494, 1496, 1507, 1512, 1518, 1730, 1820, 3011, 3026, 3029, 3033, 3042, 3093, 3101, 3103, 3106, 3116, 3125, 3149, 3217, 3776
Zero-point energy: 562 kJ/mol
Entropy at 298.15 K (vibrations below 60 cm^-1 counted as 60): 471.8 J/(mol K)
Rotational constants (GHz): 2.045, 0.460, 0.424

**C[C@@H](NCCl)C(=O)O, C4H8ClNO2**

Harmonic vibrations (cm^-1): 48, 73, 98, 221, 234, 244, 276, 346, 476, 502, 600, 622, 648, 758, 769, 835, 900, 983, 1091, 1118, 1148, 1177, 1208, 1278, 1303, 1316, 1368, 1403, 1426, 1497, 1499, 1504, 1542, 1818, 3048, 3092, 3114, 3131, 3144, 3191, 3530, 3766
Zero-point energy: 337 kJ/mol
Entropy at 298.15 K (vibrations below 60 cm^-1 counted as 60): 393.6 J/(mol K)
Rotational constants (GHz): 2.298, 1.278, 0.987